## Reaction energies, calculated (isolated molecules, 298.15 K, from a machine-learned potential, ±3 kJ/mol)

reaction,heat of reaction (kJ/mol),Gibbs energy of reaction (kJ/mol)
CS(=O)(=O)c1cc(C(=O)O)on1 + CO ⇌ COC(=O)c1cc(S(C)(=O)=O)no1 + O,-24.3,-18.9
CS(=O)(=O)c1cc(C(=O)O)on1 + ClCl ⇌ O=C(O)c1cc(S(=O)(=O)CCl)no1 + Cl,-91.3,-87.9
CS(=O)(=O)c1cc(C=O)no1 + OO ⇌ CS(=O)(=O)c1cc(C(=O)O)no1 + O,-357.1,-351.5
CS(=O)(=O)c1cc(C=O)no1 + ClCl ⇌ O=Cc1cc(S(=O)(=O)CCl)on1 + Cl,-92.1,-89.3
CS(=O)(=O)c1cc(CO)no1 ⇌ CS(=O)(=O)c1cc(C=O)no1 + [H][H],78.6,43.9
CS(=O)(=O)c1cc(CO)no1 + ClCl ⇌ O=S(=O)(CCl)c1cc(CO)no1 + Cl,-92.9,-90.0